Geometry and vibrations (calculated, isolated molecules, Å, at the energy minimum):

**C[C@@H]1NC(=O)[C@@H]1[Si](C)(C)C, C7H15NOSi**

Frequencies (harmonic, cm-1): 47, 76, 95, 134, 145, 152, 174, 184, 192, 214, 231, 248, 256, 340, 397, 456, 509, 595, 651, 683, 692, 705, 709, 726, 765, 793, 845, 866, 872, 887, 911, 1014, 1043, 1081, 1132, 1156, 1188, 1216, 1288, 1291, 1296, 1298, 1383, 1398, 1420, 1457, 1461, 1463, 1469, 1471, 1479, 1498, 1506, 1833, 3027, 3028, 3030, 3039, 3044, 3072, 3107, 3108, 3111, 3114, 3116, 3119, 3122, 3139, 3614
Zero-point energy: 551.4 kJ/mol
Entropy at 298.15 K (vibrations below 60 cm^-1 counted as 60): 475.0 J/(mol K)
Rotational constants (GHz): 1.408, 1.005, 0.743

25
C7H15NOSi
H 0.31 -1.96 -1.24
H 2.30 1.17 -1.14
C -0.67 -1.78 -0.79
O -0.31 -1.03 2.85
C 0.19 0.60 0.97
C -0.79 1.08 -1.92
H -0.74 -2.38 0.11
H -1.43 -2.14 -1.49
H 2.00 -0.56 -0.94
H 0.18 0.94 -2.40
H -2.92 1.24 0.55
H -1.56 0.82 -2.65
H -0.21 1.53 1.39
Si -0.98 0.02 -0.40
C 0.40 -0.45 2.06
H 2.17 1.50 1.31
C 1.75 0.60 0.86
C -2.69 0.20 0.32
H -2.77 -0.38 1.24
H -0.90 2.14 -1.69
H 2.48 -0.92 2.37
H 3.48 0.15 -0.32
N 1.74 -0.52 1.81
H -3.44 -0.17 -0.38
C 2.42 0.32 -0.46

**C[C@@H]1NC(=O)[C@@H]1c1ccco1, C8H9NO2**

Frequencies (harmonic, cm-1): 55, 63, 96, 118, 237, 268, 301, 360, 395, 453, 527, 610, 620, 681, 728, 748, 800, 840, 854, 885, 899, 910, 945, 1002, 1030, 1060, 1088, 1102, 1138, 1161, 1190, 1202, 1231, 1262, 1297, 1350, 1386, 1400, 1420, 1428, 1498, 1500, 1549, 1644, 1852, 3041, 3067, 3088, 3120, 3130, 3260, 3271, 3293, 3624
Zero-point energy: 419.2 kJ/mol
Entropy at 298.15 K (vibrations below 60 cm^-1 counted as 60): 411.3 J/(mol K)
Rotational constants (GHz): 2.001, 0.903, 0.708

20
C8H9NO2
O 0.35 -2.67 -1.41
O 1.27 1.21 0.79
C 0.91 -0.04 0.36
C 0.52 -0.16 -1.06
H -2.75 1.17 -0.81
N -1.21 -0.97 -1.89
H 1.88 1.99 2.60
H -1.79 0.35 0.43
H 1.33 0.15 -1.72
C 1.41 -0.19 2.53
C 0.98 -0.93 1.38
C -1.74 1.01 -0.43
H 1.59 -0.56 3.52
H -2.05 -1.38 -2.25
C -0.87 0.41 -1.51
H 0.76 -1.98 1.31
H -1.34 1.97 -0.12
C 1.57 1.09 2.11
C -0.05 -1.54 -1.46
H -0.79 1.07 -2.37

**C[C@@H]1NC(=O)[C@H]1c1ccco1, C8H9NO2**

Frequencies (harmonic, cm-1): 43, 72, 97, 118, 236, 268, 299, 330, 386, 457, 545, 599, 610, 669, 720, 748, 822, 839, 868, 885, 899, 909, 948, 1005, 1031, 1079, 1096, 1103, 1122, 1162, 1192, 1200, 1229, 1261, 1285, 1343, 1385, 1404, 1419, 1428, 1498, 1504, 1549, 1645, 1853, 3039, 3066, 3079, 3119, 3125, 3262, 3272, 3293, 3622
Zero-point energy: 418.9 kJ/mol
Entropy at 298.15 K (vibrations below 60 cm^-1 counted as 60): 411.5 J/(mol K)
Rotational constants (GHz): 1.951, 0.855, 0.636

20
C8H9NO2
H -2.06 -2.41 0.42
C -0.60 -0.03 0.48
C -0.13 -1.50 0.21
H -1.49 -2.29 -1.25
C 1.26 2.75 -1.08
H -0.81 -3.51 -0.17
C 0.97 1.99 0.11
C -1.19 -2.49 -0.22
C 0.51 2.21 -2.06
H 0.74 -1.53 -0.45
H 1.93 3.58 -1.17
C -0.08 -0.26 1.91
O -0.23 1.16 -1.59
H -1.69 0.06 0.44
H 1.36 2.13 1.10
O 0.06 0.43 2.89
H 0.75 -2.23 2.17
C 0.07 1.05 -0.26
N 0.23 -1.56 1.63
H 0.39 2.43 -3.11